**Electron affinities of radicals, calculated (isolated molecules, 298.15 K, machine-learned potential, ±0.6 kcal/mol)**

radical: anion, electron affinity (kcal/mol)
C#Cc1cccc(NC(=O)[CH]C(C)C)c1: C#Cc1cccc(NC(=O)[CH-]C(C)C)c1, 45.0
C#Cc1cccc(NC(=O)[CH]C(C)(C)C)c1: C#Cc1cccc(NC(=O)[CH-]C(C)(C)C)c1, 46.7
C#Cc1cccc(NC(=O)CC([CH2])=O)c1: C#Cc1cccc(NC(=O)CC([CH2-])=O)c1, 65.8
C#Cc1cccc([N]C(=O)CC(C)C)c1: C#Cc1cccc([N-]C(=O)CC(C)C)c1, 67.2
C#Cc1cccc(NC(=O)[CH]C(F)(F)F)c1: C#Cc1cccc(NC(=O)[CH-]C(F)(F)F)c1, 67.8
C#Cc1cccc([N]C(=O)CC(C)(C)C)c1: C#Cc1cccc([N-]C(=O)CC(C)(C)C)c1, 68.0
C#Cc1cccc([N]C(=O)CC(C)=O)c1: C#Cc1cccc([N-]C(=O)CC(C)=O)c1, 73.1
C#Cc1cccc(NC(=O)[CH]C(C)=O)c1: C#Cc1cccc(NC(=O)[CH-]C(C)=O)c1, 73.9
[C]#Cc1cccc(NC(=O)CC(C)=O)c1: [C-]#Cc1cccc(NC(=O)CC(C)=O)c1, 75.6
[C]#Cc1cccc(NC(=O)CC(C)(C)C)c1: [C-]#Cc1cccc(NC(=O)CC(C)(C)C)c1, 76.2
[C]#Cc1cccc(NC(=O)CC(C)C)c1: [C-]#Cc1cccc(NC(=O)CC(C)C)c1, 76.3
C#Cc1cccc([N]C(=O)CC(F)(F)F)c1: C#Cc1cccc([N-]C(=O)CC(F)(F)F)c1, 77.5
[C]#Cc1cccc(NC(=O)CC(F)(F)F)c1: [C-]#Cc1cccc(NC(=O)CC(F)(F)F)c1, 78.6